Conformers, computed (isolated molecules, atoms numbered as in the SMILES, hydrogens last, ±0.1 kcal/mol)

N#Cc1ccc(/C=C\C=C\B(O)O)cc1

{"conformer": "1", "shape": "C5-C6-C7-C8 38°; C7-C8-C9-C10 -174°; C9-C10-B11-O12 -3°; C10-B11-O12-H22 179°; C10-B11-O13-H23 0°", "energy_above_the_lowest_kcal_per_mol": 0.00}
{"conformer": "2", "shape": "C5-C6-C7-C8 -140°; C7-C8-C9-C10 -175°; C9-C10-B11-O12 -176°; C10-B11-O12-H22 -180°; C10-B11-O13-H23 2°", "energy_above_the_lowest_kcal_per_mol": 0.57}
{"conformer": "3", "shape": "C5-C6-C7-C8 144°; C7-C8-C9-C10 173°; C9-C10-B11-O12 -179°; C10-B11-O12-H22 -180°; C10-B11-O13-H23 -180°", "energy_above_the_lowest_kcal_per_mol": 2.29}
{"conformer": "4", "shape": "C5-C6-C7-C8 -138°; C7-C8-C9-C10 40°; C9-C10-B11-O12 -2°; C10-B11-O12-H22 180°; C10-B11-O13-H23 0°", "energy_above_the_lowest_kcal_per_mol": 3.78}
{"conformer": "5", "shape": "C5-C6-C7-C8 -44°; C7-C8-C9-C10 -41°; C9-C10-B11-O12 -1°; C10-B11-O12-H22 179°; C10-B11-O13-H23 179°", "energy_above_the_lowest_kcal_per_mol": 6.37}

CP(C)c1cc([N+](=O)[O-])cnc1OC(=O)c1sc(NN)nc1NO

{"conformer": "1", "shape": "C1-P2-C4-C5 -7°; C5-C6-N7-O8 -1°; N11-C12-O13-C14 -89°; C12-O13-C14-O15 2°; O13-C14-C16-S17 7°; hydrogen bond O24-H···O15 1.83 Å", "energy_above_the_lowest_kcal_per_mol": 0.00}
{"conformer": "2", "shape": "C1-P2-C4-C5 110°; C5-C6-N7-O8 -2°; N11-C12-O13-C14 78°; C12-O13-C14-O15 3°; O13-C14-C16-S17 -8°; hydrogen bond O24-H···O15 1.82 Å", "energy_above_the_lowest_kcal_per_mol": 0.33}
{"conformer": "3", "shape": "C1-P2-C4-C5 117°; C5-C6-N7-O8 0°; N11-C12-O13-C14 -69°; C12-O13-C14-O15 -10°; O13-C14-C16-S17 -2°; hydrogen bond N23-H···O15 2.10 Å", "energy_above_the_lowest_kcal_per_mol": 0.46}
{"conformer": "4", "shape": "C1-P2-C4-C5 -126°; C5-C6-N7-O8 2°; N11-C12-O13-C14 -69°; C12-O13-C14-O15 -11°; O13-C14-C16-S17 -13°; hydrogen bond O24-H···O15 1.82 Å", "energy_above_the_lowest_kcal_per_mol": 0.92}
{"conformer": "5", "shape": "C1-P2-C4-C5 -132°; C5-C6-N7-O8 1°; N11-C12-O13-C14 70°; C12-O13-C14-O15 11°; O13-C14-C16-S17 4°; hydrogen bond N23-H···O15 2.10 Å", "energy_above_the_lowest_kcal_per_mol": 1.74}

O=C(CCO)N[C@H]1C[C@H]2CO[C@@H](Cl)S[C@H]2C1

{"conformer": "1", "shape": "O1-C2-C3-C4 -157°; C2-C3-C4-O5 -61°; C3-C4-O5-H21 -61°; O1-C2-N6-C7 -12°; C2-N6-C7-C8 -177°; hydrogen bond N6-H···O5 1.94 Å", "energy_above_the_lowest_kcal_per_mol": 0.00}
{"conformer": "2", "shape": "O1-C2-C3-C4 -26°; C2-C3-C4-O5 65°; C3-C4-O5-H21 -56°; O1-C2-N6-C7 -8°; C2-N6-C7-C8 157°; C8 on C9 axial; Cl13 on C12 equatorial; C16 on C15 equatorial; hydrogen bond O5-H···O1 1.99 Å", "energy_above_the_lowest_kcal_per_mol": 0.22}
{"conformer": "3", "shape": "O1-C2-C3-C4 14°; C2-C3-C4-O5 -64°; C3-C4-O5-H21 61°; O1-C2-N6-C7 -1°; C2-N6-C7-C8 156°; hydrogen bond O5-H···O1 2.05 Å", "energy_above_the_lowest_kcal_per_mol": 0.42}
{"conformer": "4", "shape": "O1-C2-C3-C4 -132°; C2-C3-C4-O5 -71°; C3-C4-O5-H21 179°; O1-C2-N6-C7 3°; C2-N6-C7-C8 87°; hydrogen bond N6-H···O5 2.03 Å", "energy_above_the_lowest_kcal_per_mol": 1.62}
{"conformer": "5", "shape": "O1-C2-C3-C4 17°; C2-C3-C4-O5 -65°; C3-C4-O5-H21 61°; O1-C2-N6-C7 3°; C2-N6-C7-C8 -61°; hydrogen bond O5-H···O1 2.06 Å", "energy_above_the_lowest_kcal_per_mol": 2.13}